**Calculated enthalpies of homolysis (isolated molecules, 298.15 K, ±2 kJ/mol)**

CC(=O)N=Cc1cccs1:

bond,radicals formed,enthalpy of homolysis (kJ/mol)
C-H,CC(=O)N=Cc1cc[c]s1 + hydrogen atom ([H]),491.1
C-H,CC(=O)N=Cc1[c]ccs1 + hydrogen atom ([H]),485.6
C-H,CC(=O)N=Cc1c[c]cs1 + hydrogen atom ([H]),485.1
C-C,[CH]=NC(C)=O + [c]1cccs1,476.8
C-H,CC(=O)N=[C]c1cccs1 + hydrogen atom ([H]),415.0
C-H,[CH2]C(=O)N=Cc1cccs1 + hydrogen atom ([H]),404.8
C-N,acetyl radical (C[C]=O) + [N]=Cc1cccs1,333.4
C-C,methyl radical ([CH3]) + O=[C]N=Cc1cccs1,278.1

C#CCOC(=O)NCC(C)=O:

bond,radicals formed,enthalpy of homolysis (kJ/mol)
C-H,[C]#CCOC(=O)NCC(C)=O + hydrogen atom ([H]),558.0
C-C,[C]#C + [CH2]OC(=O)NCC(C)=O,505.3
N-H,C#CCOC(=O)[N]CC(C)=O + hydrogen atom ([H]),460.7
C-N,C#CCO[C]=O + CC(=O)C[NH],430.0
C-O,C#CC[O] + CC(=O)CN[C]=O,416.0
C-H,C#CCOC(=O)NCC([CH2])=O + hydrogen atom ([H]),403.1
C-N,C#CCOC([NH])=O + [CH2]C(C)=O,384.4
C-H,C#C[CH]OC(=O)NCC(C)=O + hydrogen atom ([H]),363.5
C-C,C#CCOC(=O)NC[C]=O + methyl radical ([CH3]),363.2
C-H,C#CCOC(=O)N[CH]C(C)=O + hydrogen atom ([H]),340.4
C-C,C#CCOC(=O)N[CH2] + acetyl radical (C[C]=O),327.9
C-O,C#C[CH2] + CC(=O)CNC([O])=O,312.5

CC(S)CC(C)(C)C:

bond,radicals formed,enthalpy of homolysis (kJ/mol)
C-H,[CH2]C(C)(C)CC(C)S + hydrogen atom ([H]),421.3
C-H,[CH2]C(S)CC(C)(C)C + hydrogen atom ([H]),416.3
C-H,CC(S)[CH]C(C)(C)C + hydrogen atom ([H]),403.1
C-H,C[C](S)CC(C)(C)C + hydrogen atom ([H]),377.9
S-H,CC([S])CC(C)(C)C + hydrogen atom ([H]),361.6
C-C,C[C](C)CC(C)S + methyl radical ([CH3]),352.5
C-C,[CH2]C(C)S + tert-butyl radical (C[C](C)C),347.0
C-C,methyl radical ([CH3]) + CC(C)(C)C[CH]S,338.9
C-C,C[CH]S + [CH2]C(C)(C)C,338.8
C-S,C[CH]CC(C)(C)C + sulfanyl radical ([SH]),299.1

COP(C)(=O)OCO:

bond,radicals formed,enthalpy of homolysis (kJ/mol)
O-P,CO[P](C)=O + [O]CO,466.7
O-P,methoxy radical (C[O]) + C[P](=O)OCO,465.8
O-H,COP(C)(=O)OC[O] + hydrogen atom ([H]),448.8
C-H,[CH2]P(=O)(OC)OCO + hydrogen atom ([H]),434.7
C-O,[CH2]OP(C)(=O)OC + hydroxyl radical ([OH]),429.3
C-H,[CH2]OP(C)(=O)OCO + hydrogen atom ([H]),420.3
C-O,COP(C)([O])=O + [CH2]O,409.1
C-H,COP(C)(=O)O[CH]O + hydrogen atom ([H]),404.6
C-P,CO[P](=O)OCO + methyl radical ([CH3]),399.1
C-O,methyl radical ([CH3]) + CP([O])(=O)OCO,387.0